**Enthalpies of isomers, calculated (gas phase, 298.15 K)**

C10H16O4 (±0.2 kcal/mol):

{"isomer": "CC(=O)O[C@@H]1C[C@H](C(C)(C)C)OC1=O", "enthalpy_above_the_lowest_of_these_kcal_per_mol": 0.0}
{"isomer": "CC(=O)O[C@@H]1C[C@@H](C(C)(C)C)OC1=O", "enthalpy_above_the_lowest_of_these_kcal_per_mol": 0.6}

C10H18N2O2Si (±0.7 kcal/mol):

{"isomer": "C[Si](C)(C)C[C@@H](O)Oc1cncc(N)c1", "enthalpy_above_the_lowest_of_these_kcal_per_mol": 0.0}
{"isomer": "CC(C)C[Si](C)(C)c1ncc(/C=N\\O)o1", "enthalpy_above_the_lowest_of_these_kcal_per_mol": 39.6}

C10H14 (±0.5 kcal/mol):

{"isomer": "CCCc1cccc(C)c1", "enthalpy_above_the_lowest_of_these_kcal_per_mol": 0.0}
{"isomer": "C#CC1=CCC[C@@H]1C(C)C", "enthalpy_above_the_lowest_of_these_kcal_per_mol": 50.2}
{"isomer": "CC#C[C@@H]1C[C@@H]1/C=C/CC", "enthalpy_above_the_lowest_of_these_kcal_per_mol": 72.4}

C7H8Cl2Si (±0.5 kcal/mol):

{"isomer": "Cl[SiH2]Cc1ccc(Cl)cc1", "enthalpy_above_the_lowest_of_these_kcal_per_mol": 0.0}
{"isomer": "ClC[SiH2]c1ccc(Cl)cc1", "enthalpy_above_the_lowest_of_these_kcal_per_mol": 33.5}

C8H13NO2 (±0.2 kcal/mol):

{"isomer": "C=C[C@@H](O/C=C/CN)C(C)=O", "enthalpy_above_the_lowest_of_these_kcal_per_mol": 0.0}
{"isomer": "C=C[C@@H](O/C=C\\CN)C(C)=O", "enthalpy_above_the_lowest_of_these_kcal_per_mol": 1.3}

C11H12ClNO2 (±0.2 kcal/mol):

{"isomer": "CC(=O)C/C(Cc1ccc(Cl)cc1)=N/O", "enthalpy_above_the_lowest_of_these_kcal_per_mol": 0.0}
{"isomer": "CC(=O)C/C(Cc1ccc(Cl)cc1)=N\\O", "enthalpy_above_the_lowest_of_these_kcal_per_mol": 0.1}

C12H12O3 (±0.2 kcal/mol):

{"isomer": "C=C/C=C(\\CO)C(=O)Oc1ccccc1", "enthalpy_above_the_lowest_of_these_kcal_per_mol": 0.0}
{"isomer": "C=C/C=C(/CO)C(=O)Oc1ccccc1", "enthalpy_above_the_lowest_of_these_kcal_per_mol": 1.5}

C9H14O4 (±0.2 kcal/mol):

{"isomer": "COC(=O)[C@@H]1CC[C@H](CCO)C1=O", "enthalpy_above_the_lowest_of_these_kcal_per_mol": 0.0}
{"isomer": "COC(=O)[C@@H]1CC[C@@H](CCO)C1=O", "enthalpy_above_the_lowest_of_these_kcal_per_mol": 0.0}